Acidities of ON=CB(O)O (computed, isolated molecules, 298.15 K, from a machine-learned potential, ±0.4 kcal/mol)

ion formed: atom | deprotonation enthalpy (kcal/mol)
- [O-]B(O)C=NO: O | 340.3
- [O-]N=CB(O)O: O | 342.9